# Calculated conformers (isolated molecules, atoms numbered as in the SMILES, hydrogens last, from a machine-learned potential, ±0.1 kcal/mol)

## CS(=O)(=O)CO/C=C\CF

conformer,shape,energy above the lowest (kcal/mol)
1,C1-S2-C5-O6 49°; S2-C5-O6-C7 72°; C5-O6-C7-C8 -159°; C7-C8-C9-F10 81°,0.00
2,C1-S2-C5-O6 51°; S2-C5-O6-C7 76°; C5-O6-C7-C8 -168°; C7-C8-C9-F10 107°,0.19
3,C1-S2-C5-O6 -58°; S2-C5-O6-C7 -83°; C5-O6-C7-C8 -164°; C7-C8-C9-F10 125°,0.43
4,C1-S2-C5-O6 -57°; S2-C5-O6-C7 -169°; C5-O6-C7-C8 -166°; C7-C8-C9-F10 116°,2.84
5,C1-S2-C5-O6 57°; S2-C5-O6-C7 180°; C5-O6-C7-C8 -162°; C7-C8-C9-F10 132°,3.15

## CC(=O)c1cccc(/C=C/CN(C)C)c1

conformer,shape,energy above the lowest (kcal/mol)
1,C1-C2-C4-C5 0°; C7-C8-C9-C10 9°; C9-C10-C11-N12 -126°; C10-C11-N12-C13 -171°,0.00
2,C1-C2-C4-C5 -178°; C7-C8-C9-C10 -167°; C9-C10-C11-N12 -126°; C10-C11-N12-C13 -170°,0.08
3,C1-C2-C4-C5 0°; C7-C8-C9-C10 -14°; C9-C10-C11-N12 -129°; C10-C11-N12-C13 -170°,0.09
4,C1-C2-C4-C5 -180°; C7-C8-C9-C10 -174°; C9-C10-C11-N12 125°; C10-C11-N12-C13 -68°,0.09
5,C1-C2-C4-C5 3°; C7-C8-C9-C10 -163°; C9-C10-C11-N12 -123°; C10-C11-N12-C13 68°,0.20

## CC(=O)c1cccc(/C=C\CN(C)C)c1

conformer,shape,energy above the lowest (kcal/mol)
1,C1-C2-C4-C5 -175°; C7-C8-C9-C10 -145°; C9-C10-C11-N12 -92°; C10-C11-N12-C13 -59°,0.00
2,C1-C2-C4-C5 -1°; C7-C8-C9-C10 -146°; C9-C10-C11-N12 145°; C10-C11-N12-C13 170°,0.98
3,C1-C2-C4-C5 -180°; C7-C8-C9-C10 144°; C9-C10-C11-N12 -143°; C10-C11-N12-C13 -170°,1.07
4,C1-C2-C4-C5 0°; C7-C8-C9-C10 38°; C9-C10-C11-N12 141°; C10-C11-N12-C13 170°,1.32
5,C1-C2-C4-C5 0°; C7-C8-C9-C10 -135°; C9-C10-C11-N12 -130°; C10-C11-N12-C13 -169°,1.58